## Calculated isomers (isolated molecules, 298.15 K, ±1.4 kJ/mol)

### C5H10N2O3

| isomer | ΔH relative to the lowest isomer listed (kJ/mol) |
| --- | --- |
| CC(=O)OCNCC(N)=O | 0 |
| NC(=O)CN(C=O)CCO | 19 |
| COCOC(=N)CC(N)=O | 91 |
| CO/C(CN)=N/CC(=O)O | 96 |
| NC(=O)C[C@H](CCO)N=O | 246 |
| NCC[C@H](CC=O)[N+](=O)[O-] | 355 |

### C4H4F3N5OS

| isomer | ΔH relative to the lowest isomer listed (kJ/mol) |
| --- | --- |
| O/N=C\NNc1nc(C(F)(F)F)ns1 | 0 |
| O/N=C/NNc1nc(C(F)(F)F)ns1 | 7 |

### C21H31NO

| isomer | ΔH relative to the lowest isomer listed (kJ/mol) |
| --- | --- |
| c1ccc(C[C@H]2CCCCC[C@H]3C[C@H]4OCCC[C@@H]4C[C@@H]32)nc1 | 0 |
| c1ccc(C[C@H]2CCCCC[C@H]3C[C@H]4OCCC[C@H]4C[C@H]32)nc1 | 3 |
| c1ccc(C[C@H]2CCCCC[C@H]3C[C@@H]4OCCC[C@@H]4C[C@@H]32)nc1 | 12 |
| c1ccc(C[C@H]2CCCCC[C@H]3C[C@H]4OCCC[C@H]4C[C@@H]32)nc1 | 18 |